Enthalpies of homolysis (computed, isolated molecules, 298.15 K, some bonds left out, ±0.02 eV):

NCCNC(=O)OCC=O

{"bond": "C-N", "radicals_formed": "amino radical ([NH2]) + [CH2]CNC(=O)OCC=O", "enthalpy_of_homolysis_ev": 3.772}
{"bond": "C-C", "radicals_formed": "[CH2]N + [CH2]NC(=O)OCC=O", "enthalpy_of_homolysis_ev": 3.371}
{"bond": "C-N", "radicals_formed": "[CH2]CN + [NH]C(=O)OCC=O", "enthalpy_of_homolysis_ev": 4.252}
{"bond": "C-N", "radicals_formed": "[NH]CCN + O=[C]OCC=O", "enthalpy_of_homolysis_ev": 4.489}
{"bond": "C-O", "radicals_formed": "NCCN[C]=O + [O]CC=O", "enthalpy_of_homolysis_ev": 4.270}
{"bond": "C-O", "radicals_formed": "NCCNC([O])=O + [CH2]C=O", "enthalpy_of_homolysis_ev": 3.421}
{"bond": "C-C", "radicals_formed": "[CH2]OC(=O)NCCN + formyl radical ([CH]=O)", "enthalpy_of_homolysis_ev": 3.472}
{"bond": "N-H", "radicals_formed": "[NH]CCNC(=O)OCC=O + hydrogen atom ([H])", "enthalpy_of_homolysis_ev": 4.322}
{"bond": "C-H", "radicals_formed": "N[CH]CNC(=O)OCC=O + hydrogen atom ([H])", "enthalpy_of_homolysis_ev": 4.059}
{"bond": "C-H", "radicals_formed": "NC[CH]NC(=O)OCC=O + hydrogen atom ([H])", "enthalpy_of_homolysis_ev": 3.991}
{"bond": "N-H", "radicals_formed": "NCC[N]C(=O)OCC=O + hydrogen atom ([H])", "enthalpy_of_homolysis_ev": 4.700}
{"bond": "C-H", "radicals_formed": "NCCNC(=O)O[CH]C=O + hydrogen atom ([H])", "enthalpy_of_homolysis_ev": 3.803}
{"bond": "C-H", "radicals_formed": "NCCNC(=O)OC[C]=O + hydrogen atom ([H])", "enthalpy_of_homolysis_ev": 3.840}

COC(=O)C1CCCC1N[N+](=O)[O-]

{"bond": "C-O", "radicals_formed": "methyl radical ([CH3]) + [O]C(=O)C1CCCC1N[N+](=O)[O-]", "enthalpy_of_homolysis_ev": 3.884}
{"bond": "C-O", "radicals_formed": "methoxy radical (C[O]) + O=[C]C1CCCC1N[N+](=O)[O-]", "enthalpy_of_homolysis_ev": 4.409}
{"bond": "C-C", "radicals_formed": "CO[C]=O + O=[N+]([O-])NC1[CH]CCC1", "enthalpy_of_homolysis_ev": 3.990}
{"bond": "C-N", "radicals_formed": "COC(=O)C1[CH]CCC1 + [NH][N+](=O)[O-]", "enthalpy_of_homolysis_ev": 3.906}
{"bond": "C-H", "radicals_formed": "[CH2]OC(=O)C1CCCC1N[N+](=O)[O-] + hydrogen atom ([H])", "enthalpy_of_homolysis_ev": 4.333}
{"bond": "C-H", "radicals_formed": "COC(=O)[C]1CCCC1N[N+](=O)[O-] + hydrogen atom ([H])", "enthalpy_of_homolysis_ev": 3.889}
{"bond": "C-H", "radicals_formed": "COC(=O)C1[CH]CCC1N[N+](=O)[O-] + hydrogen atom ([H])", "enthalpy_of_homolysis_ev": 4.262}
{"bond": "C-H", "radicals_formed": "COC(=O)C1C[CH]CC1N[N+](=O)[O-] + hydrogen atom ([H])", "enthalpy_of_homolysis_ev": 4.204}
{"bond": "C-H", "radicals_formed": "COC(=O)C1CC[CH]C1N[N+](=O)[O-] + hydrogen atom ([H])", "enthalpy_of_homolysis_ev": 4.228}
{"bond": "C-H", "radicals_formed": "COC(=O)C1CCC[C]1N[N+](=O)[O-] + hydrogen atom ([H])", "enthalpy_of_homolysis_ev": 4.064}
{"bond": "N-H", "radicals_formed": "COC(=O)C1CCCC1[N][N+](=O)[O-] + hydrogen atom ([H])", "enthalpy_of_homolysis_ev": 4.385}
{"bond": "N-N", "radicals_formed": "COC(=O)C1CCCC1[NH] + O=[N+][O-]", "enthalpy_of_homolysis_ev": 2.232}

C=Cc1ccc(SC)cn1

{"bond": "C-C", "radicals_formed": "vinyl radical ([CH]=C) + CSc1cc[c]nc1", "enthalpy_of_homolysis_ev": 4.901}
{"bond": "C-S", "radicals_formed": "C=Cc1cc[c]cn1 + C[S]", "enthalpy_of_homolysis_ev": 3.767}
{"bond": "C-S", "radicals_formed": "C=Cc1ccc([S])cn1 + methyl radical ([CH3])", "enthalpy_of_homolysis_ev": 2.862}
{"bond": "C-H", "radicals_formed": "[CH]=Cc1ccc(SC)cn1 + hydrogen atom ([H])", "enthalpy_of_homolysis_ev": 4.857}
{"bond": "C-H", "radicals_formed": "C=[C]c1ccc(SC)cn1 + hydrogen atom ([H])", "enthalpy_of_homolysis_ev": 4.568}
{"bond": "C-H", "radicals_formed": "C=Cc1[c]cc(SC)cn1 + hydrogen atom ([H])", "enthalpy_of_homolysis_ev": 4.876}
{"bond": "C-H", "radicals_formed": "C=Cc1c[c]c(SC)cn1 + hydrogen atom ([H])", "enthalpy_of_homolysis_ev": 4.838}
{"bond": "C-H", "radicals_formed": "[CH2]Sc1ccc(C=C)nc1 + hydrogen atom ([H])", "enthalpy_of_homolysis_ev": 4.082}
{"bond": "C-H", "radicals_formed": "C=Cc1ccc(SC)[c]n1 + hydrogen atom ([H])", "enthalpy_of_homolysis_ev": 4.577}

COC(=O)CNc1cccc(C(C)(C)C)c1

{"bond": "C-O", "radicals_formed": "methoxy radical (C[O]) + CC(C)(C)c1cccc(NC[C]=O)c1", "enthalpy_of_homolysis_ev": 4.375}
{"bond": "C-C", "radicals_formed": "CO[C]=O + [CH2]Nc1cccc(C(C)(C)C)c1", "enthalpy_of_homolysis_ev": 3.681}
{"bond": "C-N", "radicals_formed": "[CH2]C(=O)OC + CC(C)(C)c1cccc([NH])c1", "enthalpy_of_homolysis_ev": 2.997}
{"bond": "C-N", "radicals_formed": "COC(=O)C[NH] + CC(C)(C)c1c[c]ccc1", "enthalpy_of_homolysis_ev": 4.364}
{"bond": "C-C", "radicals_formed": "COC(=O)CNc1c[c]ccc1 + tert-butyl radical (C[C](C)C)", "enthalpy_of_homolysis_ev": 4.252}
{"bond": "C-C", "radicals_formed": "COC(=O)CNc1cccc([C](C)C)c1 + methyl radical ([CH3])", "enthalpy_of_homolysis_ev": 3.295}
{"bond": "C-H", "radicals_formed": "[CH2]OC(=O)CNc1cccc(C(C)(C)C)c1 + hydrogen atom ([H])", "enthalpy_of_homolysis_ev": 4.328}
{"bond": "C-H", "radicals_formed": "COC(=O)[CH]Nc1cccc(C(C)(C)C)c1 + hydrogen atom ([H])", "enthalpy_of_homolysis_ev": 3.413}
{"bond": "N-H", "radicals_formed": "COC(=O)C[N]c1cccc(C(C)(C)C)c1 + hydrogen atom ([H])", "enthalpy_of_homolysis_ev": 3.945}
{"bond": "C-H", "radicals_formed": "COC(=O)CNc1[c]ccc(C(C)(C)C)c1 + hydrogen atom ([H])", "enthalpy_of_homolysis_ev": 4.905}
{"bond": "C-H", "radicals_formed": "COC(=O)CNc1c[c]cc(C(C)(C)C)c1 + hydrogen atom ([H])", "enthalpy_of_homolysis_ev": 4.862}
{"bond": "C-H", "radicals_formed": "COC(=O)CNc1cc[c]c(C(C)(C)C)c1 + hydrogen atom ([H])", "enthalpy_of_homolysis_ev": 4.874}
{"bond": "C-H", "radicals_formed": "[CH2]C(C)(C)c1cccc(NCC(=O)OC)c1 + hydrogen atom ([H])", "enthalpy_of_homolysis_ev": 4.446}
{"bond": "C-H", "radicals_formed": "COC(=O)CNc1[c]c(C(C)(C)C)ccc1 + hydrogen atom ([H])", "enthalpy_of_homolysis_ev": 4.831}